**Conformers, computed (gas phase, atoms numbered as in the SMILES, hydrogens last, machine-learned potential, ±0.1 kcal/mol)**

CN(C)[C@H]1CCCSC[C@H]1N:

| conformer | shape | relative energy (kcal/mol) |
| --- | --- | --- |
| 1 | C1-N2-C4-C5 -176°; C9-C10-N11-H28 167° | 0.00 |
| 2 | C1-N2-C4-C5 -67°; C9-C10-N11-H28 44° | 1.07 |
| 3 | C1-N2-C4-C5 -178°; C9-C10-N11-H28 162° | 1.36 |
| 4 | C1-N2-C4-C5 -169°; C9-C10-N11-H28 -69° | 1.83 |
| 5 | C1-N2-C4-C5 91°; C9-C10-N11-H28 -175° | 2.39 |

O=S(=O)(NC1CCC1)[C@]1(Cl)COC[C@H](CCO)C1:

| conformer | shape | relative energy (kcal/mol) |
| --- | --- | --- |
| 1 | O1-S2-N4-C5 -9°; S2-N4-C5-C6 82°; O1-S2-C9-Cl10 59°; C13-C14-C15-C16 178°; C14-C15-C16-O17 -60°; S2 on C9 equatorial; Cl10 on C9 axial; C15 on C14 equatorial | 0.00 |
| 2 | O1-S2-N4-C5 -55°; S2-N4-C5-C6 69°; O1-S2-C9-Cl10 157°; C13-C14-C15-C16 -43°; C14-C15-C16-O17 -59°; S2 on C9 equatorial; Cl10 on C9 axial; C15 on C14 equatorial | 1.55 |
| 3 | O1-S2-N4-C5 -9°; S2-N4-C5-C6 81°; O1-S2-C9-Cl10 59°; C13-C14-C15-C16 -61°; C14-C15-C16-O17 178°; S2 on C9 equatorial; Cl10 on C9 axial; C15 on C14 equatorial | 1.86 |
| 4 | O1-S2-N4-C5 136°; S2-N4-C5-C6 -175°; O1-S2-C9-Cl10 -69°; C13-C14-C15-C16 174°; C14-C15-C16-O17 -176°; S2 on C9 equatorial; Cl10 on C9 axial; C15 on C14 equatorial | 2.04 |
| 5 | O1-S2-N4-C5 9°; S2-N4-C5-C6 -82°; O1-S2-C9-Cl10 -60°; C13-C14-C15-C16 59°; C14-C15-C16-O17 58° | 2.14 |

O=S(=O)(NC1CCC1)[C@]1(Cl)COC[C@@H](CCO)C1:

| conformer | shape | relative energy (kcal/mol) |
| --- | --- | --- |
| 1 | O1-S2-N4-C5 167°; S2-N4-C5-C6 114°; O1-S2-C9-Cl10 61°; C13-C14-C15-C16 172°; C14-C15-C16-O17 49°; S2 on C9 equatorial; Cl10 on C9 axial; C15 on C14 axial | 0.00 |
| 2 | O1-S2-N4-C5 143°; S2-N4-C5-C6 171°; O1-S2-C9-Cl10 171°; C13-C14-C15-C16 177°; C14-C15-C16-O17 172°; S2 on C9 equatorial; Cl10 on C9 axial; C15 on C14 axial | 1.74 |
| 3 | O1-S2-N4-C5 20°; S2-N4-C5-C6 178°; O1-S2-C9-Cl10 171°; C13-C14-C15-C16 -82°; C14-C15-C16-O17 174°; S2 on C9 equatorial; Cl10 on C9 axial; C15 on C14 axial | 3.85 |
| 4 | O1-S2-N4-C5 11°; S2-N4-C5-C6 170°; O1-S2-C9-Cl10 -54°; C13-C14-C15-C16 -167°; C14-C15-C16-O17 177° | 4.07 |
| 5 | O1-S2-N4-C5 -22°; S2-N4-C5-C6 -169°; O1-S2-C9-Cl10 -167°; C13-C14-C15-C16 -68°; C14-C15-C16-O17 73°; S2 on C9 axial; Cl10 on C9 equatorial; C15 on C14 equatorial | 4.23 |

CC[C@]1(OC(F)(F)F)CCOCC[C@H]1F:

| conformer | shape | relative energy (kcal/mol) |
| --- | --- | --- |
| 1 | C1-C2-C3-O4 -173°; C2-C3-O4-C5 -46°; C3-O4-C5-F6 76° | 0.00 |
| 2 | C1-C2-C3-O4 -63°; C2-C3-O4-C5 170°; C3-O4-C5-F6 167° | 1.07 |
| 3 | C1-C2-C3-O4 66°; C2-C3-O4-C5 45°; C3-O4-C5-F6 -78° | 1.18 |
| 4 | C1-C2-C3-O4 -59°; C2-C3-O4-C5 -55°; C3-O4-C5-F6 77° | 1.54 |

CC[C@]1(OC(F)(F)F)CCOCC[C@@H]1F:

| conformer | shape | relative energy (kcal/mol) |
| --- | --- | --- |
| 1 | C1-C2-C3-O4 -65°; C2-C3-O4-C5 -49°; C3-O4-C5-F6 79° | 0.00 |
| 2 | C1-C2-C3-O4 66°; C2-C3-O4-C5 47°; C3-O4-C5-F6 163° | 1.14 |
| 3 | C1-C2-C3-O4 55°; C2-C3-O4-C5 169°; C3-O4-C5-F6 165° | 1.31 |
| 4 | C1-C2-C3-O4 66°; C2-C3-O4-C5 47°; C3-O4-C5-F6 47° | 1.31 |
| 5 | C1-C2-C3-O4 44°; C2-C3-O4-C5 71°; C3-O4-C5-F6 -162° | 2.41 |

C#C[C@H]1C[C@H](/C=N/O)SCN1:

| conformer | shape | relative energy (kcal/mol) |
| --- | --- | --- |
| 1 | C4-C5-C6-N7 -2°; C6-N7-O8-H18 179°; C2 on C3 axial; C6 on C5 equatorial | 0.00 |
| 2 | C4-C5-C6-N7 124°; C6-N7-O8-H18 -180° | 2.56 |
| 3 | C4-C5-C6-N7 2°; C6-N7-O8-H18 180° | 3.30 |
| 4 | C4-C5-C6-N7 114°; C6-N7-O8-H18 -179° | 3.81 |